## Computed electron affinities of radicals (gas phase, 298.15 K, from a machine-learned potential, ±2 kJ/mol)

radical: anion, electron affinity (kJ/mol)
[NH]c1nccc(CO)n1: [NH-]c1nccc(CO)n1, 264.7
Nc1nccc(C[O])n1: Nc1nccc(C[O-])n1, 223.5